Calculated effects of one substituent (gas phase, 298.15 K, ±2 kJ/mol)

Bond dissociation enthalpy:

{"substituent": "nitro", "molecule": "N#Cc1ccc([N+](=O)[O-])cc1", "product": "N#Cc1[c]cc([N+](=O)[O-])cc1 + [H]", "bond_dissociation_enthalpy_kj_per_mol": 482.7}
{"substituent": "tert-butyl", "molecule": "CC(C)(C)c1ccc(C#N)cc1", "product": "CC(C)(C)c1c[c]c(C#N)cc1 + [H]", "bond_dissociation_enthalpy_kj_per_mol": 477.6}
{"substituent": "amino", "molecule": "N#Cc1ccc(N)cc1", "product": "N#Cc1[c]cc(N)cc1 + [H]", "bond_dissociation_enthalpy_kj_per_mol": 478.1}
{"substituent": "dimethylphosphino", "molecule": "CP(C)c1ccc(C#N)cc1", "product": "CP(C)c1c[c]c(C#N)cc1 + [H]", "bond_dissociation_enthalpy_kj_per_mol": 476.3}
{"substituent": "bromo", "molecule": "N#Cc1ccc(Br)cc1", "product": "N#Cc1[c]cc(Br)cc1 + [H]", "bond_dissociation_enthalpy_kj_per_mol": 479.9}
{"substituent": "methoxy", "molecule": "COc1ccc(C#N)cc1", "product": "COc1c[c]c(C#N)cc1 + [H]", "bond_dissociation_enthalpy_kj_per_mol": 477.8}
{"substituent": "vinyl", "molecule": "C=Cc1ccc(C#N)cc1", "product": "C=Cc1c[c]c(C#N)cc1 + [H]", "bond_dissociation_enthalpy_kj_per_mol": 479.1}
{"substituent": "chloromethyl", "molecule": "N#Cc1ccc(CCl)cc1", "product": "N#Cc1[c]cc(CCl)cc1 + [H]", "bond_dissociation_enthalpy_kj_per_mol": 480.0}
{"substituent": "carbamoyl", "molecule": "N#Cc1ccc(C(N)=O)cc1", "product": "N#Cc1[c]cc(C(N)=O)cc1 + [H]", "bond_dissociation_enthalpy_kj_per_mol": 480.0}
{"substituent": "ethynyl", "molecule": "C#Cc1ccc(C#N)cc1", "product": "C#Cc1c[c]c(C#N)cc1 + [H]", "bond_dissociation_enthalpy_kj_per_mol": 480.1}
{"substituent": "carboxy", "molecule": "N#Cc1ccc(C(=O)O)cc1", "product": "N#Cc1[c]cc(C(=O)O)cc1 + [H]", "bond_dissociation_enthalpy_kj_per_mol": 480.7}
{"substituent": "hydroxy", "molecule": "N#Cc1ccc(O)cc1", "product": "N#Cc1[c]cc(O)cc1 + [H]", "bond_dissociation_enthalpy_kj_per_mol": 479.1}

{"substituent": "vinyl", "molecule": "C=CN1CCN(C(F)(F)F)CC1", "product": "C=CN1C[CH]N(C(F)(F)F)CC1 + [H]", "bond_dissociation_enthalpy_kj_per_mol": 402.9}
{"substituent": "hydroxymethyl", "molecule": "OCN1CCN(C(F)(F)F)CC1", "product": "OCN1C[CH]N(C(F)(F)F)CC1 + [H]", "bond_dissociation_enthalpy_kj_per_mol": 403.4}
{"substituent": "tert-butyl", "molecule": "CC(C)(C)N1CCN(C(F)(F)F)CC1", "product": "CC(C)(C)N1C[CH]N(C(F)(F)F)CC1 + [H]", "bond_dissociation_enthalpy_kj_per_mol": 403.3}
{"substituent": "nitro", "molecule": "O=[N+]([O-])N1CCN(C(F)(F)F)CC1", "product": "O=[N+]([O-])N1C[CH]N(C(F)(F)F)CC1 + [H]", "bond_dissociation_enthalpy_kj_per_mol": 403.8}
{"substituent": "ethynyl", "molecule": "C#CN1CCN(C(F)(F)F)CC1", "product": "C#CN1C[CH]N(C(F)(F)F)CC1 + [H]", "bond_dissociation_enthalpy_kj_per_mol": 404.0}
{"substituent": "cyano", "molecule": "N#CN1CCN(C(F)(F)F)CC1", "product": "N#CN1C[CH]N(C(F)(F)F)CC1 + [H]", "bond_dissociation_enthalpy_kj_per_mol": 404.4}
{"substituent": "acetoxy", "molecule": "CC(=O)ON1CCN(C(F)(F)F)CC1", "product": "CC(=O)ON1C[CH]N(C(F)(F)F)CC1 + [H]", "bond_dissociation_enthalpy_kj_per_mol": 400.6}
{"substituent": "bromo", "molecule": "FC(F)(F)N1CCN(Br)CC1", "product": "FC(F)(F)N1[CH]CN(Br)CC1 + [H]", "bond_dissociation_enthalpy_kj_per_mol": 398.3}
{"substituent": "ethyl", "molecule": "CCN1CCN(C(F)(F)F)CC1", "product": "CCN1C[CH]N(C(F)(F)F)CC1 + [H]", "bond_dissociation_enthalpy_kj_per_mol": 403.3}
{"substituent": "dimethylamino", "molecule": "CN(C)N1CCN(C(F)(F)F)CC1", "product": "CN(C)N1C[CH]N(C(F)(F)F)CC1 + [H]", "bond_dissociation_enthalpy_kj_per_mol": 404.5}
{"substituent": "fluoro", "molecule": "FN1CCN(C(F)(F)F)CC1", "product": "FN1C[CH]N(C(F)(F)F)CC1 + [H]", "bond_dissociation_enthalpy_kj_per_mol": 403.1}
{"substituent": "methoxycarbonyl", "molecule": "COC(=O)N1CCN(C(F)(F)F)CC1", "product": "COC(=O)N1C[CH]N(C(F)(F)F)CC1 + [H]", "bond_dissociation_enthalpy_kj_per_mol": 403.5}

Deprotonation enthalpy:

{"substituent": "methyl", "molecule": "CC(=O)CCC(C)C(=O)O", "product": "CC(=O)CCC(C)C(=O)[O-]", "deprotonation_enthalpy_kj_per_mol": 1414.8}
{"substituent": "aminomethyl", "molecule": "CC(=O)CCC(CN)C(=O)O", "product": "CC(=O)CCC(CN)C(=O)[O-]", "deprotonation_enthalpy_kj_per_mol": 1413.4}
{"substituent": "4-cyanophenyl", "molecule": "CC(=O)CCC(C(=O)O)c1ccc(C#N)cc1", "product": "CC(=O)CCC(C(=O)[O-])c1ccc(C#N)cc1", "deprotonation_enthalpy_kj_per_mol": 1372.8}
{"substituent": "phenyl", "molecule": "CC(=O)CCC(C(=O)O)c1ccccc1", "product": "CC(=O)CCC(C(=O)[O-])c1ccccc1", "deprotonation_enthalpy_kj_per_mol": 1400.5}
{"substituent": "isopropyl", "molecule": "CC(=O)CCC(C(=O)O)C(C)C", "product": "CC(=O)CCC(C(=O)[O-])C(C)C", "deprotonation_enthalpy_kj_per_mol": 1409.1}
{"substituent": "H", "molecule": "CC(=O)CCCC(=O)O", "product": "CC(=O)CCCC(=O)[O-]", "deprotonation_enthalpy_kj_per_mol": 1421.5}
{"substituent": "dimethylamino", "molecule": "CC(=O)CCC(C(=O)O)N(C)C", "product": "CC(=O)CCC(C(=O)[O-])N(C)C", "deprotonation_enthalpy_kj_per_mol": 1403.6}